**Calculated acidities (isolated molecules, 298.15 K, machine-learned potential, ±2 kJ/mol)**

Nc1cccc(C=CCF)c1

| ion formed | atom | deprotonation enthalpy (kJ/mol) |
| --- | --- | --- |
| [NH-]c1cccc(C=CCF)c1 | N | 1511.8 |

N=C(C[N+](=O)[O-])OCC=O

| ion formed | atom | deprotonation enthalpy (kJ/mol) |
| --- | --- | --- |
| N=C([CH-][N+](=O)[O-])OCC=O | C | 1369.0 |
| N=C(C[N+](=O)[O-])O[CH-]C=O | C | 1447.6 |

C=CC(C)NC=CC(=O)O

| ion formed | atom | deprotonation enthalpy (kJ/mol) |
| --- | --- | --- |
| C=CC(C)NC=CC(=O)[O-] | O | 1449.0 |
| C=CC(C)[N-]C=CC(=O)O | N | 1468.5 |

C=CCCC(C)OC(=O)CC=O

| ion formed | atom | deprotonation enthalpy (kJ/mol) |
| --- | --- | --- |
| C=CCCC(C)OC(=O)[CH-]C=O | C | 1420.5 |

COC(=O)c1nc(NC(C)=O)cs1

| ion formed | atom | deprotonation enthalpy (kJ/mol) |
| --- | --- | --- |
| COC(=O)c1nc([N-]C(C)=O)cs1 | N | 1436.6 |
| [CH2-]C(=O)Nc1csc(C(=O)OC)n1 | C | 1518.8 |

N#Cc1cc(S)cc(Br)n1

| ion formed | atom | deprotonation enthalpy (kJ/mol) |
| --- | --- | --- |
| N#Cc1cc([S-])cc(Br)n1 | S | 1314.7 |